## Geometry of ON[C@H]1N[C@H]2CC[C@@H]2C[C@@H]1O, C7H14N2O2 (computed, isolated molecules, Å, at the energy minimum)

25
ON[C@H]1N[C@H]2CC[C@@H]2C[C@@H]1O
H -0.188 0.768 -3.579
C 0.041 -0.246 1.342
C 0.214 0.525 -1.361
C 1.068 0.803 0.866
H 2.081 -0.310 -0.668
H 1.889 0.706 2.599
H -1.869 -1.433 -2.577
H -1.741 -1.055 0.848
H 0.591 1.789 0.955
H -0.353 1.450 -1.217
O 2.212 0.736 1.693
N -1.149 -0.313 0.489
H 0.565 -1.210 1.397
H 0.533 -0.787 -3.100
H -0.950 0.897 2.638
H 2.151 1.444 -0.875
H -0.649 -1.212 4.016
H -0.079 -1.525 -0.875
N -0.305 0.114 2.705
C -0.118 0.029 -2.786
C -1.446 -0.518 -2.172
O -1.132 -0.937 3.234
C 1.505 0.615 -0.587
H -2.203 0.265 -2.139
C -0.669 -0.594 -0.847

Rotational constants (GHz): 1.800, 0.826, 0.596